Calculated bonds broken and formed (isolated molecules, 298.15 K, bond dissociation enthalpies in kJ/mol, ±2 kJ/mol)

CCc1ccc2ccc(Cl)cc2n1 + N -> NCl + CCc1ccc2ccccc2n1: ΔH 126.0 kJ/mol
  broken: Cl-C in CCc1ccc2ccc(Cl)cc2n1 405.1, N-H in N 448.6
  formed: Cl-N in NCl 256.4, C-H in CCc1ccc2ccccc2n1 471.3